Calculated positions (Å), a relaxed molecule. Atoms in the order of the SMILES, hydrogens last

atom  x (Å)   y (Å)   z (Å)
C1    1.031   -4.720  0.332
C2    1.621   -3.338  0.388
O3    2.763   -3.141  0.794
N4    0.840   -2.327  -0.046
C5    1.328   -0.956  -0.147
C6    1.344   -0.249  1.178
O7    2.145   -0.806  2.124
C8    0.618   0.836   1.481
C9    -0.265  1.575   0.562
C10   -1.572  1.893   0.948
C11   -2.427  2.595   0.112
C12   -2.000  3.013   -1.150
N13   -2.839  3.774   -1.970
C14   -0.692  2.724   -1.539
C15   0.159   2.026   -0.690
H16   1.177   -5.200  1.295
H17   1.576   -5.294  -0.415
H18   -0.028  -4.720  0.080
H19   -0.115  -2.517  -0.285
H20   2.337   -0.996  -0.560
H21   0.684   -0.429  -0.844
H22   2.576   -1.593  1.750
H23   0.682   1.188   2.504
H24   -1.926  1.576   1.920
H25   -3.431  2.828   0.440
H26   -2.612  3.724   -2.949
H27   -3.820  3.612   -1.817
H28   -0.332  3.068   -2.500
H29   1.180   1.850   -0.999

Bonds of each atom but hydrogen, with their lengths:
C1: C2 1.504, H16 1.086, H17 1.088, H18 1.089
C2: C1 1.504, O3 1.228, N4 1.349
O3: C2 1.228
N4: C2 1.349, C5 1.459, H19 1.003
C5: N4 1.459, C6 1.502, H20 1.091, H21 1.085
C6: C5 1.502, O7 1.359, C8 1.340
O7: C6 1.359, H22 0.972
C8: C6 1.340, C9 1.473, H23 1.084
C9: C8 1.473, C10 1.399, C15 1.397
C10: C9 1.399, C11 1.387, H24 1.082
C11: C10 1.387, C12 1.396, H25 1.082
C12: C11 1.396, N13 1.398, C14 1.395
N13: C12 1.398, H26 1.006, H27 1.006
C14: C12 1.395, C15 1.390, H28 1.082
C15: C9 1.397, C14 1.390, H29 1.081

Double bonds: C2=O3, C6=C8
Aromatic bonds: C9:C10, C9:C15, C10:C11, C11:C12, C12:C14, C14:C15

SMILES: CC(=O)NC/C(O)=C\c1ccc(N)cc1